Enthalpies of isomers, computed (gas phase, 298.15 K)

C11H19NO2S2 (±1.1 kJ/mol)

isomer	ΔH relative to the lowest isomer listed (kJ/mol)
CC(=O)CCO[C@@]12NCCCS[C@H]1CCS2	0.0
CC(=O)CCO[C@@]12NCCCS[C@@H]1CCS2	5.8

C5H11N (±0.7 kJ/mol)

isomer	ΔH relative to the lowest isomer listed (kJ/mol)
CC[C@@H]1C[N@@]1C	0.0
CC[C@@H]1C[N@]1C	14.0

C15H16BNO5S (±4 kJ/mol)

isomer	ΔH relative to the lowest isomer listed (kJ/mol)
O=S(=O)(Nc1ccccc1)[C@@H]1CO[C@H](B(O)O)c2ccccc21	0.0
CC(=O)OB(O)c1ccc(NO)cc1Sc1ccccc1CO	111.4
COc1cc(B(O)O/C=C\c2cccnc2)cc(S(C)(=O)=O)c1	133.9

C11H11ClO4 (±1.1 kJ/mol)

isomer	ΔH relative to the lowest isomer listed (kJ/mol)
O=C(O)CO[C@@H]1C[C@H]1Oc1cccc(Cl)c1	0.0
O=C(O)CO[C@@H]1C[C@@H]1Oc1cccc(Cl)c1	6.7

C7H15NOS (±0.8 kJ/mol)

isomer	ΔH relative to the lowest isomer listed (kJ/mol)
CS/C(CC(C)(C)C)=N/O	0.0
CS/C(CC(C)(C)C)=N\O	11.0

C19H23NOS (±1.3 kJ/mol)

isomer	ΔH relative to the lowest isomer listed (kJ/mol)
O[C@@H](c1ccc2ccccc2c1)N1CC[C@H]2CCS[C@@H]2CC1	0.0
O[C@@H](c1ccc2ccccc2c1)N1CC[C@@H]2CCS[C@H]2CC1	2.2
O[C@@H](c1ccc2ccccc2c1)N1CC[C@H]2CCS[C@H]2CC1	4.9
O[C@@H](c1ccc2ccccc2c1)N1CC[C@@H]2CCS[C@@H]2CC1	6.5

C12H13Cl (±1 kJ/mol)

isomer	ΔH relative to the lowest isomer listed (kJ/mol)
C=CCc1cccc(/C=C/CCl)c1	0.0
C=CCc1cccc(/C=C\CCl)c1	4.4

C6H7NO (±0.8 kJ/mol)

isomer	ΔH relative to the lowest isomer listed (kJ/mol)
CC#CC/N=C/C=O	0.0
CC#CC/N=C\C=O	21.2